Conformers of NCS[C@]12CCOC[C@]1(CCO)[C@](N)(C(F)F)CC[C@@H](O)C2, computed (gas phase, atoms numbered as in the SMILES, hydrogens last, machine-learned potential, ±0.1 kcal/mol)

| conformer | shape | energy above the lowest (kcal/mol) |
| --- | --- | --- |
| 1 | H23-N1-C2-S3 -62°; N1-C2-S3-C4 -61°; C2-S3-C4-C5 -37°; C8-C9-C10-C11 -26°; C9-C10-C11-O12 178°; S3 on C4 axial; C22 on C4 equatorial; C10 on C9 axial; C13 on C9 equatorial | 0.00 |
| 2 | H23-N1-C2-S3 -74°; N1-C2-S3-C4 167°; C2-S3-C4-C5 -69°; C8-C9-C10-C11 -30°; C9-C10-C11-O12 95°; S3 on C4 axial; C22 on C4 equatorial; C10 on C9 axial; C13 on C9 equatorial; hydrogen bond O12-H···O7 1.91 Å | 1.14 |
| 3 | H23-N1-C2-S3 59°; N1-C2-S3-C4 177°; C2-S3-C4-C5 -67°; C8-C9-C10-C11 -33°; C9-C10-C11-O12 179°; S3 on C4 axial; C22 on C4 equatorial; C10 on C9 axial; C13 on C9 equatorial | 1.88 |
| 4 | H23-N1-C2-S3 66°; N1-C2-S3-C4 68°; C2-S3-C4-C5 -86°; C8-C9-C10-C11 -42°; C9-C10-C11-O12 -85°; S3 on C4 axial; C22 on C4 equatorial; C10 on C9 axial; C13 on C9 equatorial; hydrogen bond O12-H···N14 1.85 Å | 3.10 |
| 5 | H23-N1-C2-S3 60°; N1-C2-S3-C4 86°; C2-S3-C4-C5 -52°; C8-C9-C10-C11 14°; C9-C10-C11-O12 -173°; S3 on C4 axial; C22 on C4 equatorial; C10 on C9 axial; C13 on C9 equatorial | 4.80 |